# Reaction thermochemistry, computed (isolated molecules, 298.15 K, ±3 kJ/mol)

reaction: heat of reaction (kJ/mol)
FC(F)(F)C1CCCC2NCSC2N1 + C -> CC1CCCC2NCSC2N1 + FC(F)F: 41
FC(F)(F)C1CCCC2NCSC2N1 + ClCl -> FC(F)(F)C1CCCC2(Cl)NCSC2N1 + Cl: -128
FC(F)(F)C1CCCC2NCSC2N1 + OO -> O=S1CNC2CCCC(C(F)(F)F)NC21 + O: -209
FC(F)(F)C1CCCC2NCSC2N1 + ClCl -> FC(F)(F)C1CCCC2NC(Cl)SC2N1 + Cl: -123
N#Cc1ccc(CN=C=O)cc1 + O[N+](=O)[O-] -> N#Cc1ccc(CN=C=O)c([N+](=O)[O-])c1 + O: -109
N#Cc1ccc(CN=C=O)cc1 + ClCl -> N#Cc1ccc(CN=C=O)cc1Cl + Cl: -115
N#Cc1ccc(CN=C=O)cc1 + C -> C#N + Cc1ccc(CN=C=O)cc1: 33
N#Cc1ccc(CN=C=O)cc1 + ClCl -> N#Cc1ccc(C(Cl)N=C=O)cc1 + Cl: -119
N#Cc1ccc(CN=C=O)cc1 + O -> NC(=O)c1ccc(CN=C=O)cc1: -76
N#Cc1ccc(CN=C=O)cc1 + ClCl -> N#Cc1ccc(CN=C=O)c(Cl)c1 + Cl: -122
N#Cc1ccc(CN=C=O)cc1 + O[N+](=O)[O-] -> N#Cc1ccc(CN=C=O)cc1[N+](=O)[O-] + O: -97
N#Cc1ccc(CN=C=O)cc1 + C -> CN=C=O + Cc1ccc(C#N)cc1: 7
COC(=O)C1CCCC(Cc2ccccc2)N1 + C -> COC(=O)C1CCCC(C)N1 + Cc1ccccc1: 17
COC(=O)C1CCCC(Cc2ccccc2)N1 + ClCl -> COC(=O)C1CCCC(Cc2cccc(Cl)c2)N1 + Cl: -126
COC(=O)C1CCCC(Cc2ccccc2)N1 + ClCl -> COC(=O)C1CCCC(Cc2ccc(Cl)cc2)N1 + Cl: -123
COC(=O)C1CCCC(Cc2ccccc2)N1 + ClCl -> COC(=O)C1CCC(Cl)C(Cc2ccccc2)N1 + Cl: -126
COC(=O)C1CCCC(Cc2ccccc2)N1 + O[N+](=O)[O-] -> COC(=O)C1CCCC(Cc2ccccc2[N+](=O)[O-])N1 + O: -118
COC(=O)C1CCCC(Cc2ccccc2)N1 + O -> CO + O=C(O)C1CCCC(Cc2ccccc2)N1: 21
COC(=O)C1CCCC(Cc2ccccc2)N1 + O[N+](=O)[O-] -> COC(=O)C1CCCC(Cc2cccc([N+](=O)[O-])c2)N1 + O: -130
COC(=O)C1CCCC(Cc2ccccc2)N1 + C -> CC1CCCC(Cc2ccccc2)N1 + COC=O: 30
CS(=O)(=O)c1ccc(CN)[nH]1 + C -> CN + Cc1ccc(S(C)(=O)=O)[nH]1: 22
CS(=O)(=O)c1ccc(CN)[nH]1 + ClCl -> CS(=O)(=O)c1[nH]c(CN)cc1Cl + Cl: -110
CS(=O)(=O)c1ccc(CN)[nH]1 + ClCl -> NCc1ccc(S(=O)(=O)CCl)[nH]1 + Cl: -100
CS(=O)(=O)c1ccc(CN)[nH]1 + O[N+](=O)[O-] -> CS(=O)(=O)c1cc([N+](=O)[O-])c(CN)[nH]1 + O: -127
CS(=O)(=O)c1ccc(CN)[nH]1 + ClCl -> CS(=O)(=O)c1cc(Cl)c(CN)[nH]1 + Cl: -114
CS(=O)(=O)c1ccc(CN)[nH]1 + ClCl -> CS(=O)(=O)c1ccc(C(N)Cl)[nH]1 + Cl: -139
CS(=O)(=O)c1ccc(CN)[nH]1 + O[N+](=O)[O-] -> CS(=O)(=O)c1[nH]c(CN)cc1[N+](=O)[O-] + O: -114